**Computed bond dissociation enthalpies (isolated molecules, 298.15 K, ±2 kJ/mol)**

CC(C)(C)c1cccnc1C=O:

bond: radicals formed; bond dissociation enthalpy (kJ/mol)
C-C: methyl radical ([CH3]) + C[C](C)c1cccnc1C=O; 310
C-C: tert-butyl radical (C[C](C)C) + O=Cc1[c]cccn1; 397
C-C: CC(C)(C)c1[c]nccc1 + formyl radical ([CH]=O); 360
C-H: [CH2]C(C)(C)c1cccnc1C=O + hydrogen atom ([H]); 423
C-H: CC(C)(C)c1[c]ccnc1C=O + hydrogen atom ([H]); 460
C-H: CC(C)(C)c1c[c]cnc1C=O + hydrogen atom ([H]); 473
C-H: CC(C)(C)c1cc[c]nc1C=O + hydrogen atom ([H]); 451
C-H: CC(C)(C)c1cccnc1[C]=O + hydrogen atom ([H]); 376

CC(C)(C)c1cccnc1CN:

C-C: methyl radical ([CH3]) + C[C](C)c1cccnc1CN; 316
C-C: tert-butyl radical (C[C](C)C) + NCc1[c]cccn1; 392
C-C: CC(C)(C)c1[c]nccc1 + [CH2]N; 357
C-N: [CH2]c1ncccc1C(C)(C)C + amino radical ([NH2]); 311
C-H: [CH2]C(C)(C)c1cccnc1CN + hydrogen atom ([H]); 418
C-H: CC(C)(C)c1[c]ccnc1CN + hydrogen atom ([H]); 458
C-H: CC(C)(C)c1c[c]cnc1CN + hydrogen atom ([H]); 473
C-H: CC(C)(C)c1cc[c]nc1CN + hydrogen atom ([H]); 448
C-H: CC(C)(C)c1cccnc1[CH]N + hydrogen atom ([H]); 318
N-H: CC(C)(C)c1cccnc1C[NH] + hydrogen atom ([H]); 418

CC(C)(C)c1cccnc1Cc1ccccc1:

C-C: methyl radical ([CH3]) + C[C](C)c1cccnc1Cc1ccccc1; 315
C-C: tert-butyl radical (C[C](C)C) + [c]1cccnc1Cc1ccccc1; 391
C-C: CC(C)(C)c1[c]nccc1 + benzyl radical ([CH2]c1ccccc1); 335
C-C: [CH2]c1ncccc1C(C)(C)C + phenyl radical ([c]1ccccc1); 381
C-H: [CH2]C(C)(C)c1cccnc1Cc1ccccc1 + hydrogen atom ([H]); 418
C-H: CC(C)(C)c1[c]ccnc1Cc1ccccc1 + hydrogen atom ([H]); 458
C-H: CC(C)(C)c1c[c]cnc1Cc1ccccc1 + hydrogen atom ([H]); 472
C-H: CC(C)(C)c1cc[c]nc1Cc1ccccc1 + hydrogen atom ([H]); 448
C-H: CC(C)(C)c1cccnc1[CH]c1ccccc1 + hydrogen atom ([H]); 347
C-H: CC(C)(C)c1cccnc1Cc1[c]cccc1 + hydrogen atom ([H]); 470
C-H: CC(C)(C)c1cccnc1Cc1c[c]ccc1 + hydrogen atom ([H]); 470
C-H: CC(C)(C)c1cccnc1Cc1cc[c]cc1 + hydrogen atom ([H]); 472

CC(C)(C)c1cccnc1F:

C-C: methyl radical ([CH3]) + C[C](C)c1cccnc1F; 359
C-C: tert-butyl radical (C[C](C)C) + Fc1[c]cccn1; 421
C-F: CC(C)(C)c1[c]nccc1 + fluorine atom ([F]); 520
C-H: [CH2]C(C)(C)c1cccnc1F + hydrogen atom ([H]); 430
C-H: CC(C)(C)c1[c]ccnc1F + hydrogen atom ([H]); 466
C-H: CC(C)(C)c1c[c]cnc1F + hydrogen atom ([H]); 478
C-H: CC(C)(C)c1cc[c]nc1F + hydrogen atom ([H]); 456

CC(C)(C)c1cccnc1N:

C-C: methyl radical ([CH3]) + C[C](C)c1cccnc1N; 314
C-C: tert-butyl radical (C[C](C)C) + Nc1[c]cccn1; 399
C-N: CC(C)(C)c1[c]nccc1 + amino radical ([NH2]); 417
C-H: [CH2]C(C)(C)c1cccnc1N + hydrogen atom ([H]); 414
C-H: CC(C)(C)c1[c]ccnc1N + hydrogen atom ([H]); 460
C-H: CC(C)(C)c1c[c]cnc1N + hydrogen atom ([H]); 477
C-H: CC(C)(C)c1cc[c]nc1N + hydrogen atom ([H]); 450
N-H: CC(C)(C)c1cccnc1[NH] + hydrogen atom ([H]); 385

CC(C)(C)c1cccnc1S(C)(=O)=O:

C-C: methyl radical ([CH3]) + C[C](C)c1cccnc1S(C)(=O)=O; 308
C-C: tert-butyl radical (C[C](C)C) + CS(=O)(=O)c1[c]cccn1; 399
C-S: CC(C)(C)c1[c]nccc1 + C[S](=O)=O; 286
C-S: CC(C)(C)c1cccnc1[S](=O)=O + methyl radical ([CH3]); 302
C-H: [CH2]C(C)(C)c1cccnc1S(C)(=O)=O + hydrogen atom ([H]); 419
C-H: CC(C)(C)c1[c]ccnc1S(C)(=O)=O + hydrogen atom ([H]); 458
C-H: CC(C)(C)c1c[c]cnc1S(C)(=O)=O + hydrogen atom ([H]); 474
C-H: CC(C)(C)c1cc[c]nc1S(C)(=O)=O + hydrogen atom ([H]); 454
C-H: [CH2]S(=O)(=O)c1ncccc1C(C)(C)C + hydrogen atom ([H]); 436

CC(C)(C)c1ncccc1-c1ccccc1:

C-C: methyl radical ([CH3]) + C[C](C)c1ncccc1-c1ccccc1; 308
C-C: tert-butyl radical (C[C](C)C) + [c]1ncccc1-c1ccccc1; 372
C-C: CC(C)(C)c1[c]cccn1 + phenyl radical ([c]1ccccc1); 462
C-H: [CH2]C(C)(C)c1ncccc1-c1ccccc1 + hydrogen atom ([H]); 419
C-H: CC(C)(C)c1n[c]ccc1-c1ccccc1 + hydrogen atom ([H]); 444
C-H: CC(C)(C)c1nc[c]cc1-c1ccccc1 + hydrogen atom ([H]); 473
C-H: CC(C)(C)c1ncc[c]c1-c1ccccc1 + hydrogen atom ([H]); 469
C-H: CC(C)(C)c1ncccc1-c1[c]cccc1 + hydrogen atom ([H]); 470
C-H: CC(C)(C)c1ncccc1-c1c[c]ccc1 + hydrogen atom ([H]); 471
C-H: CC(C)(C)c1ncccc1-c1cc[c]cc1 + hydrogen atom ([H]); 472

CC(C)(C)c1ncccc1Br:

C-C: methyl radical ([CH3]) + C[C](C)c1ncccc1Br; 320
C-C: tert-butyl radical (C[C](C)C) + Brc1[c]nccc1; 388
C-Br: CC(C)(C)c1[c]cccn1 + bromine atom ([Br]); 318
C-H: [CH2]C(C)(C)c1ncccc1Br + hydrogen atom ([H]); 420
C-H: CC(C)(C)c1n[c]ccc1Br + hydrogen atom ([H]); 447
C-H: CC(C)(C)c1nc[c]cc1Br + hydrogen atom ([H]); 474
C-H: CC(C)(C)c1ncc[c]c1Br + hydrogen atom ([H]); 472